Conformers (calculated, isolated molecules, atoms numbered as in the SMILES, hydrogens last, ±0.4 kJ/mol)

C#CC/C=C\OCCC(C)=O:

conformer: shape | energy above the lowest (kJ/mol)
1: C2-C3-C4-C5 -117°; C4-C5-O6-C7 144°; C5-O6-C7-C8 -77°; O6-C7-C8-C9 78°; C7-C8-C9-C10 -139° | 0.00
2: C2-C3-C4-C5 -124°; C4-C5-O6-C7 168°; C5-O6-C7-C8 180°; O6-C7-C8-C9 180°; C7-C8-C9-C10 -179° | 4.44
3: C2-C3-C4-C5 -129°; C4-C5-O6-C7 155°; C5-O6-C7-C8 -77°; O6-C7-C8-C9 -180°; C7-C8-C9-C10 173° | 4.76

C#CC/C=C/OCCCO:

1: C2-C3-C4-C5 -1°; C4-C5-O6-C7 0°; C5-O6-C7-C8 180°; O6-C7-C8-C9 60°; C7-C8-C9-O10 -75° | 0.00
2: C2-C3-C4-C5 -120°; C4-C5-O6-C7 -1°; C5-O6-C7-C8 -179°; O6-C7-C8-C9 -60°; C7-C8-C9-O10 74° | 1.16
3: C2-C3-C4-C5 1°; C4-C5-O6-C7 1°; C5-O6-C7-C8 180°; O6-C7-C8-C9 55°; C7-C8-C9-O10 56° | 3.88
4: C2-C3-C4-C5 -1°; C4-C5-O6-C7 -167°; C5-O6-C7-C8 179°; O6-C7-C8-C9 -60°; C7-C8-C9-O10 74° | 5.81
5: C2-C3-C4-C5 -1°; C4-C5-O6-C7 0°; C5-O6-C7-C8 179°; O6-C7-C8-C9 180°; C7-C8-C9-O10 61° | 6.77

C#CC/C=C\OCCCO:

1: C2-C3-C4-C5 -132°; C4-C5-O6-C7 160°; C5-O6-C7-C8 177°; O6-C7-C8-C9 -61°; C7-C8-C9-O10 73° | 0.00
2: C2-C3-C4-C5 -74°; C4-C5-O6-C7 179°; C5-O6-C7-C8 -79°; O6-C7-C8-C9 -58°; C7-C8-C9-O10 79° | 0.07
3: C2-C3-C4-C5 117°; C4-C5-O6-C7 -170°; C5-O6-C7-C8 180°; O6-C7-C8-C9 -60°; C7-C8-C9-O10 75° | 1.40
4: C2-C3-C4-C5 131°; C4-C5-O6-C7 -163°; C5-O6-C7-C8 -170°; O6-C7-C8-C9 63°; C7-C8-C9-O10 62° | 2.24
5: C2-C3-C4-C5 -122°; C4-C5-O6-C7 175°; C5-O6-C7-C8 -80°; O6-C7-C8-C9 -60°; C7-C8-C9-O10 74° | 3.43